**Vibrations of CC(=O)N[C@@H]1Cc2ccncc2[C@@H](/N=N/c2ccnnc2)C1, C15H16N6O (computed, isolated molecules, harmonic)**

Vibrational wavenumbers, cm⁻¹: 17, 22, 32, 46, 49, 59, 73, 91, 122, 135, 172, 229, 246, 268, 278, 290, 344, 354, 367, 379, 391, 432, 450, 473, 501, 517, 548, 586, 620, 635, 658, 664, 687, 723, 756, 762, 787, 843, 866, 870, 878, 898, 927, 954, 956, 971, 993, 1000, 1003, 1011, 1015, 1052, 1059, 1066, 1076, 1105, 1112, 1134, 1161, 1164, 1190, 1198, 1208, 1231, 1234, 1262, 1274, 1282, 1299, 1302, 1322, 1342, 1351, 1372, 1383, 1398, 1405, 1424, 1448, 1478, 1478, 1482, 1494, 1496, 1528, 1545, 1564, 1611, 1614, 1618, 1643, 1745, 3019, 3026, 3057, 3058, 3074, 3088, 3103, 3137, 3153, 3156, 3175, 3192, 3197, 3199, 3223, 3648
Zero-point energy: 793.1 kJ/mol
Entropy at 298.15 K (vibrations below 60 cm^-1 counted as 60): 606.5 J/(mol K)
Rotational constants (GHz): 0.333, 0.174, 0.130